Computed bond dissociation enthalpies of O=[N+]([O-])C1CCC(S)C1 (isolated molecules, 298.15 K, ±0.02 eV)

{"bond": "C-H", "radicals_formed": "O=[N+]([O-])C1C[CH]C(S)C1 + hydrogen atom, [H]", "bond_dissociation_enthalpy_ev": 4.215}
{"bond": "C-H", "radicals_formed": "O=[N+]([O-])C1[CH]CC(S)C1 + hydrogen atom, [H]", "bond_dissociation_enthalpy_ev": 4.214}
{"bond": "C-H", "radicals_formed": "O=[N+]([O-])C1[CH]C(S)CC1 + hydrogen atom, [H]", "bond_dissociation_enthalpy_ev": 4.178}
{"bond": "C-H", "radicals_formed": "O=[N+]([O-])[C]1CCC(S)C1 + hydrogen atom, [H]", "bond_dissociation_enthalpy_ev": 4.016}
{"bond": "C-H", "radicals_formed": "O=[N+]([O-])C1CC[C](S)C1 + hydrogen atom, [H]", "bond_dissociation_enthalpy_ev": 3.985}
{"bond": "S-H", "radicals_formed": "O=[N+]([O-])C1CCC([S])C1 + hydrogen atom, [H]", "bond_dissociation_enthalpy_ev": 3.802}
{"bond": "C-S", "radicals_formed": "O=[N+]([O-])C1C[CH]CC1 + sulfanyl radical, [SH]", "bond_dissociation_enthalpy_ev": 3.131}
{"bond": "C-N", "radicals_formed": "O=[N+][O-] + SC1C[CH]CC1", "bond_dissociation_enthalpy_ev": 2.606}